Conformers (computed, gas phase, atoms numbered as in the SMILES, hydrogens last, from a machine-learned potential, ±0.4 kJ/mol)

**CC(=O)O[C@H]1CCC[C@H](C(N)=O)O1**

conformer	shape	energy above the lowest (kJ/mol)
1	C1-C2-O4-C5 178°; C2-O4-C5-C6 166°; C8-C9-C10-N11 -147°; C9-C10-N11-H25 -179°; O4 on C5 equatorial; C10 on C9 axial; hydrogen bond N11-H···O3 2.11 Å	0.00
2	C1-C2-O4-C5 179°; C2-O4-C5-C6 167°; C8-C9-C10-N11 -121°; C9-C10-N11-H25 -1°; hydrogen bond N11-H···O3 2.01 Å	16.87
3	C1-C2-O4-C5 177°; C2-O4-C5-C6 82°; C8-C9-C10-N11 -126°; C9-C10-N11-H25 -1°	22.92
4	C1-C2-O4-C5 -177°; C2-O4-C5-C6 -61°; C8-C9-C10-N11 -151°; C9-C10-N11-H25 -2°; O4 on C5 equatorial; C10 on C9 axial	29.35

**C[C@](C#N)(c1cnn[nH]1)[C@]1(OC(=O)C2CCCCC2)CCNC1**

conformer	shape	energy above the lowest (kJ/mol)
1	C1-C2-C5-C6 74°; C1-C2-C10-O11 -59°; C2-C10-O11-C12 -173°; C10-O11-C12-O13 -6°; O11-C12-C14-C15 -75°; C12 on C14 equatorial; hydrogen bond N9-H···N22 1.84 Å	0.00
2	C1-C2-C5-C6 -48°; C1-C2-C10-O11 -55°; C2-C10-O11-C12 -171°; C10-O11-C12-O13 -5°; O11-C12-C14-C15 165°; C12 on C14 equatorial	12.30
3	C1-C2-C5-C6 112°; C1-C2-C10-O11 61°; C2-C10-O11-C12 -174°; C10-O11-C12-O13 2°; O11-C12-C14-C15 167°; C12 on C14 equatorial	15.61
4	C1-C2-C5-C6 142°; C1-C2-C10-O11 -52°; C2-C10-O11-C12 -173°; C10-O11-C12-O13 -5°; O11-C12-C14-C15 -79°; C12 on C14 equatorial	19.11
5	C1-C2-C5-C6 -64°; C1-C2-C10-O11 70°; C2-C10-O11-C12 -83°; C10-O11-C12-O13 4°; O11-C12-C14-C15 -126°; C12 on C14 equatorial	22.56